# Computed electron affinities of radicals (gas phase, 298.15 K, ±2 kJ/mol)

| radical | anion | electron affinity (kJ/mol) |
| --- | --- | --- |
| CCC[N]CC(C)(C)C | CCC[N-]CC(C)(C)C | 88.7 |
| [SiH3]c1ncccc1[S] | [SiH3]c1ncccc1[S-] | 275.6 |
| COCOC(=O)[N]CC(=O)OC | COCOC(=O)[N-]CC(=O)OC | 305.7 |
| COCOC(=O)N[CH]C(=O)OC | COCOC(=O)N[CH-]C(=O)OC | 157.1 |
| COc1cccc([NH])n1 | COc1cccc([NH-])n1 | 190.3 |
| N#C[CH]C1C(=O)OCC1Oc1ccccc1 | N#C[CH-]C1C(=O)OCC1Oc1ccccc1 | 226.7 |
| N#CC[C]1C(=O)OCC1Oc1ccccc1 | N#CC[C-]1C(=O)OCC1Oc1ccccc1 | 276.1 |
| [CH2]C(=O)Nc1cccc(NCC(C)C)c1 | [CH2-]C(=O)Nc1cccc(NCC(C)C)c1 | 180.7 |
| CC(=O)[N]c1cccc(NCC(C)C)c1 | CC(=O)[N-]c1cccc(NCC(C)C)c1 | 250.3 |
| CC(=O)Nc1cccc([N]CC(C)C)c1 | CC(=O)Nc1cccc([N-]CC(C)C)c1 | 195.5 |
| [CH2]C(=O)OC1CN1OC | [CH2-]C(=O)OC1CN1OC | 201.8 |
| [O]C(=O)Cc1ccon1 | O=C([O-])Cc1ccon1 | 367.6 |
| O=C(O)[CH]c1ccon1 | O=C(O)[CH-]c1ccon1 | 229.9 |
| [O]c1ncnnc1C#CC1COc2ccccc2C1 | [O-]c1ncnnc1C#CC1COc2ccccc2C1 | 377.0 |